Calculated effects of one substituent (isolated molecules, 298.15 K, machine-learned potential, ±2 kJ/mol):

Bond dissociation enthalpy

substituent      molecule                 product                          bond dissociation enthalpy (kJ/mol)
formyl           NCc1ccc(C=O)[nH]1        NCc1c[c]c(C=O)[nH]1 + [H]        500
hydroxymethyl    NCc1ccc(CO)[nH]1         NCc1c[c]c(CO)[nH]1 + [H]         498
hydroxy          NCc1ccc(O)[nH]1          NCc1c[c]c(O)[nH]1 + [H]          502
isopropyl        CC(C)c1ccc(CN)[nH]1      CC(C)c1[c]cc(CN)[nH]1 + [H]      498
H                NCc1ccc[nH]1             NCc1c[c]c[nH]1 + [H]             498
phenyl           NCc1ccc(-c2ccccc2)[nH]1  NCc1c[c]c(-c2ccccc2)[nH]1 + [H]  497
aminomethyl      NCc1ccc(CN)[nH]1         NCc1[c]cc(CN)[nH]1 + [H]         498
chloro           NCc1ccc(Cl)[nH]1         NCc1c[c]c(Cl)[nH]1 + [H]         504
methyl           Cc1ccc(CN)[nH]1          Cc1[c]cc(CN)[nH]1 + [H]          498
dimethylamino    CN(C)c1ccc(CN)[nH]1      CN(C)c1[c]cc(CN)[nH]1 + [H]      499
ethynyl          C#Cc1ccc(CN)[nH]1        C#Cc1[c]cc(CN)[nH]1 + [H]        501
propynyl         CC#Cc1ccc(CN)[nH]1       CC#Cc1[c]cc(CN)[nH]1 + [H]       501
vinyl            C=Cc1ccc(CN)[nH]1        C=Cc1[c]cc(CN)[nH]1 + [H]        499
methoxycarbonyl  COC(=O)c1ccc(CN)[nH]1    COC(=O)c1[c]cc(CN)[nH]1 + [H]    502

substituent      molecule        product                 bond dissociation enthalpy (kJ/mol)
H                CC(C)F          [CH3] + C[CH]F          385
acetyl           CC(=O)CC(C)F    CC(=O)C[CH]F + [CH3]    388
methyl           CCC(C)F         CC[CH]F + [CH3]         387
ethynyl          C#CCC(C)F       C#CC[CH]F + [CH3]       392
hydroxy          CC(F)CO         [CH3] + OC[CH]F         392
acetoxy          CC(=O)OCC(C)F   CC(=O)OC[CH]F + [CH3]   387
methylthio       CSCC(C)F        CSC[CH]F + [CH3]        381
bromo            CC(F)CBr        [CH3] + F[CH]CBr        376
formyl           CC(F)CC=O       [CH3] + O=CC[CH]F       389
vinyl            C=CCC(C)F       C=CC[CH]F + [CH3]       388
cyano            CC(F)CC#N       [CH3] + N#CC[CH]F       395
trifluoromethyl  CC(F)CC(F)(F)F  [CH3] + F[CH]CC(F)(F)F  386
chloro           CC(F)CCl        [CH3] + F[CH]CCl        383
acetamido        CC(=O)NCC(C)F   CC(=O)NC[CH]F + [CH3]   394
methoxy          COCC(C)F        COC[CH]F + [CH3]        389
hydroxymethyl    CC(F)CCO        [CH3] + OCC[CH]F        389
tert-butyl       CC(F)CC(C)(C)C  [CH3] + CC(C)(C)C[CH]F  380
methoxycarbonyl  COC(=O)CC(C)F   COC(=O)C[CH]F + [CH3]   390
aminomethyl      CC(F)CCN        [CH3] + NCC[CH]F        387
carbamoyl        CC(F)CC(N)=O    [CH3] + NC(=O)C[CH]F    389

Proton affinity

substituent  molecule            product                 proton affinity (kJ/mol)
allyl        C=CCCSSCC(F)F       C=CCCS[SH+]CC(F)F       792
methylthio   CSCSSCC(F)F         CSCS[SH+]CC(F)F         794
H            CSSCC(F)F           CS[SH+]CC(F)F           781
ethyl        CCCSSCC(F)F         CCCS[SH+]CC(F)F         791
propargyl    C#CCCSSCC(F)F       C#CCCS[SH+]CC(F)F       779
benzyl       FC(F)CSSCCc1ccccc1  FC(F)C[SH+]SCCc1ccccc1  825